Computed isomers (gas phase, 298.15 K)

C4H7FO4 (±1.7 kJ/mol):

isomer: enthalpy above the lowest of these (kJ/mol)
O=C(OCF)OCCO: 0
O=C(OCCO)[C@H](O)F: 5
COCOC(=O)OCF: 30
O=C(O)COCOCF: 32
CO[C@H](O)C(=O)OCF: 39

C11H10ClNO4S (±1.2 kJ/mol):

O=C(O)C[C@]1(O)C[C@@H]1COc1ncsc1C#CCl: 0
O=C(O)C[C@]1(O)C[C@H]1COc1ncsc1C#CCl: 6

C11H9ClO3 (±3 kJ/mol):

O=C[C@H]1COC(=O)[C@@H]1c1ccc(Cl)cc1: 0
CC(=O)OC(=C=O)Cc1ccc(Cl)cc1: 78